# Geometry and vibrations (calculated, gas phase, Å, at the energy minimum)

## CSCC(=O)NC[N+](=O)[O-], C4H8N2O3S

Frequencies (harmonic, cm-1): 42, 46, 71, 80, 111, 172, 199, 268, 311, 328, 408, 483, 560, 569, 632, 674, 724, 730, 799, 868, 895, 897, 990, 1019, 1098, 1165, 1213, 1255, 1266, 1310, 1362, 1368, 1411, 1442, 1465, 1480, 1496, 1550, 1631, 1771, 3050, 3068, 3122, 3131, 3145, 3154, 3193, 3575
Zero-point energy: 3.695 eV
Entropy at 298.15 K (vibrations below 60 cm^-1 counted as 60): 442.3 J/(mol K)
Rotational constants (GHz): 1.973, 0.685, 0.590

18
CSCC(=O)NC[N+](=O)[O-] C4H8N2O3S
C -1.16 1.86 1.23
S 0.45 1.45 1.92
C 1.40 1.37 0.39
C 1.06 0.23 -0.54
O 1.16 0.33 -1.74
N 0.69 -0.94 0.07
C 0.26 -2.03 -0.71
N -1.21 -1.92 -1.12
O -1.87 -0.99 -0.70
O -1.60 -2.82 -1.84
H -1.11 2.82 0.71
H -1.50 1.08 0.55
H -1.86 1.94 2.06
H 2.44 1.27 0.68
H 1.29 2.30 -0.17
H 0.43 -0.88 1.04
H 0.33 -2.97 -0.18
H 0.80 -2.07 -1.65

## CSCNC(=O)CC(C)(C)C, C8H17NOS

Frequencies (harmonic, cm-1): 44, 52, 63, 89, 114, 153, 181, 215, 229, 266, 283, 291, 308, 317, 359, 392, 405, 437, 471, 505, 634, 701, 724, 764, 797, 853, 913, 936, 952, 952, 963, 971, 977, 1043, 1050, 1062, 1103, 1159, 1235, 1262, 1277, 1287, 1319, 1333, 1357, 1366, 1403, 1408, 1433, 1456, 1473, 1481, 1483, 1486, 1489, 1494, 1512, 1514, 1522, 1545, 1741, 3021, 3024, 3033, 3037, 3054, 3079, 3094, 3099, 3103, 3105, 3108, 3111, 3124, 3146, 3149, 3152, 3638
Zero-point energy: 6.675 eV
Entropy at 298.15 K (vibrations below 60 cm^-1 counted as 60): 490.3 J/(mol K)
Rotational constants (GHz): 1.607, 0.522, 0.494

28
CSCNC(=O)CC(C)(C)C C8H17NOS
C 2.44 -1.72 1.16
S 2.88 -2.13 -0.54
C 1.24 -2.59 -1.16
N 0.33 -1.49 -1.33
C -0.64 -1.21 -0.41
O -0.87 -1.93 0.55
C -1.43 0.06 -0.68
C -0.93 1.30 0.09
C -0.95 1.05 1.59
C 0.49 1.67 -0.36
C -1.87 2.45 -0.24
H 3.36 -1.41 1.65
H 1.72 -0.91 1.20
H 2.04 -2.59 1.67
H 0.78 -3.30 -0.48
H 1.42 -3.08 -2.11
H 0.55 -0.80 -2.01
H -2.46 -0.15 -0.39
H -1.42 0.28 -1.75
H -0.29 0.23 1.88
H -0.64 1.95 2.12
H -1.95 0.78 1.93
H 0.52 1.87 -1.43
H 1.21 0.88 -0.13
H 0.81 2.57 0.16
H -1.88 2.65 -1.32
H -1.56 3.36 0.27
H -2.89 2.22 0.07

## CSCNC(=O)CC1CC1, C7H13NOS

Frequencies (harmonic, cm-1): 24, 53, 70, 78, 117, 159, 180, 228, 308, 327, 353, 365, 466, 508, 635, 704, 730, 770, 780, 820, 840, 860, 907, 956, 974, 982, 1008, 1046, 1052, 1076, 1083, 1140, 1150, 1202, 1217, 1234, 1268, 1286, 1321, 1347, 1366, 1419, 1463, 1473, 1473, 1485, 1490, 1519, 1541, 1748, 3043, 3050, 3080, 3104, 3138, 3142, 3146, 3148, 3153, 3180, 3226, 3240, 3640
Zero-point energy: 5.325 eV
Entropy at 298.15 K (vibrations below 60 cm^-1 counted as 60): 452.4 J/(mol K)
Rotational constants (GHz): 1.811, 0.661, 0.568

23
CSCNC(=O)CC1CC1 C7H13NOS
C -2.37 0.49 -1.19
S -1.96 2.24 -1.29
C -1.24 2.46 0.35
N -0.04 1.70 0.57
C -0.05 0.54 1.29
O -1.02 0.16 1.92
C 1.22 -0.28 1.22
C 0.98 -1.53 0.41
C 1.12 -1.47 -1.09
C 2.13 -2.21 -0.26
H -2.85 0.22 -2.13
H -3.04 0.30 -0.36
H -1.47 -0.11 -1.08
H -1.95 2.15 1.11
H -1.04 3.52 0.45
H 0.74 1.86 -0.05
H 1.50 -0.54 2.24
H 2.04 0.29 0.78
H 0.20 -2.16 0.79
H 0.43 -2.05 -1.69
H 1.42 -0.53 -1.53
H 3.11 -1.76 -0.15
H 2.13 -3.29 -0.31

## CSCNC(=O)CC=O, C5H9NO2S

Frequencies (harmonic, cm-1): 26, 64, 74, 91, 118, 168, 193, 247, 316, 335, 436, 527, 564, 704, 714, 755, 776, 788, 826, 932, 974, 979, 1044, 1049, 1112, 1242, 1282, 1288, 1334, 1358, 1365, 1420, 1436, 1462, 1473, 1486, 1583, 1735, 1779, 2950, 3043, 3051, 3082, 3082, 3142, 3150, 3153, 3549
Zero-point energy: 3.859 eV
Entropy at 298.15 K (vibrations below 60 cm^-1 counted as 60): 433.7 J/(mol K)
Rotational constants (GHz): 2.187, 0.806, 0.698

18
CSCNC(=O)CC=O C5H9NO2S
C -1.63 2.12 -0.00
S -0.72 2.18 1.55
C 0.83 1.41 1.01
N 0.69 0.03 0.61
C 0.67 -0.32 -0.70
O 0.81 0.46 -1.62
C 0.47 -1.80 -1.00
C 0.12 -2.79 0.07
O 0.03 -2.57 1.26
H -1.10 2.66 -0.78
H -2.59 2.60 0.19
H -1.80 1.10 -0.31
H 1.24 1.96 0.17
H 1.50 1.49 1.86
H 0.46 -0.67 1.29
H 1.39 -2.16 -1.48
H -0.28 -1.87 -1.79
H -0.08 -3.81 -0.31

## CSCNC(=O)CCC(=O)O, C6H11NO3S

Frequencies (harmonic, cm-1): 28, 46, 60, 84, 88, 117, 180, 199, 239, 281, 319, 323, 436, 492, 507, 535, 597, 637, 642, 691, 715, 766, 831, 833, 944, 976, 986, 1003, 1046, 1052, 1111, 1167, 1204, 1252, 1263, 1275, 1326, 1332, 1369, 1405, 1434, 1459, 1465, 1466, 1476, 1497, 1549, 1748, 1808, 3052, 3059, 3074, 3077, 3109, 3128, 3145, 3148, 3154, 3636, 3772
Zero-point energy: 4.811 eV
Entropy at 298.15 K (vibrations below 60 cm^-1 counted as 60): 473.3 J/(mol K)
Rotational constants (GHz): 1.634, 0.539, 0.454

22
CSCNC(=O)CCC(=O)O C6H11NO3S
C -0.79 -2.52 -0.67
S -2.40 -1.96 -1.26
C -1.94 -0.31 -1.83
N -1.50 0.57 -0.78
C -0.19 0.90 -0.61
O 0.68 0.56 -1.39
C 0.10 1.77 0.59
C 1.53 1.57 1.07
C 1.72 0.19 1.63
O 0.85 -0.63 1.79
O 3.01 -0.04 1.95
H -0.92 -3.54 -0.32
H -0.43 -1.90 0.15
H -0.06 -2.50 -1.49
H -2.83 0.09 -2.32
H -1.13 -0.38 -2.55
H -2.13 0.72 -0.01
H -0.61 1.56 1.39
H -0.04 2.81 0.28
H 1.79 2.28 1.84
H 2.23 1.70 0.25
H 3.04 -0.94 2.30

## CSCNC(=O)CCc1ccccc1, C11H15NOS

Frequencies (harmonic, cm-1): 34, 37, 54, 69, 83, 109, 151, 174, 178, 231, 291, 317, 355, 376, 410, 455, 493, 518, 566, 615, 628, 680, 711, 717, 760, 768, 783, 837, 861, 916, 943, 968, 980, 988, 993, 1006, 1019, 1020, 1045, 1051, 1091, 1113, 1169, 1178, 1200, 1232, 1236, 1248, 1266, 1326, 1335, 1358, 1362, 1376, 1399, 1468, 1471, 1475, 1483, 1485, 1494, 1533, 1542, 1632, 1654, 1745, 3041, 3048, 3056, 3073, 3089, 3118, 3140, 3144, 3150, 3161, 3179, 3188, 3196, 3206, 3637
Zero-point energy: 6.601 eV
Entropy at 298.15 K (vibrations below 60 cm^-1 counted as 60): 506.1 J/(mol K)
Rotational constants (GHz): 0.802, 0.481, 0.362

29
CSCNC(=O)CCc1ccccc1 C11H15NOS
C 0.80 -1.86 1.38
S 2.46 -2.33 0.86
C 2.26 -2.15 -0.92
N 1.97 -0.79 -1.32
C 0.75 -0.43 -1.81
O -0.11 -1.24 -2.10
C 0.56 1.06 -2.02
C -0.86 1.48 -1.64
C -1.16 1.23 -0.19
C -0.58 2.04 0.80
C -0.83 1.80 2.15
C -1.66 0.76 2.53
C -2.24 -0.05 1.56
C -1.99 0.19 0.21
H 0.59 -0.82 1.12
H 0.06 -2.51 0.93
H 0.76 -1.97 2.46
H 3.19 -2.49 -1.36
H 1.44 -2.77 -1.28
H 2.57 -0.07 -0.97
H 1.30 1.62 -1.45
H 0.74 1.26 -3.08
H -0.98 2.54 -1.87
H -1.56 0.92 -2.26
H 0.07 2.86 0.51
H -0.37 2.44 2.90
H -1.86 0.58 3.58
H -2.89 -0.86 1.84
H -2.42 -0.45 -0.55